**Computed bond lengths and angles (gas phase, atoms numbered as in the SMILES, hydrogens last)**

C1CC[C@@H]2OCCCC[C@H]3CCCC[C@@]32CC1:

bond: length (Å)
- C1-C2: 1.526
- C2-C3: 1.536
- C3-C4: 1.532
- C4-O5: 1.430
- O5-C6: 1.413
- C6-C7: 1.521
- C7-C8: 1.531
- C8-C9: 1.531
- C9-C10: 1.536
- C10-C11: 1.536
- C11-C12: 1.520
- C12-C13: 1.519
- C13-C14: 1.522
- C14-C15: 1.539
- C15-C16: 1.539
- C16-C17: 1.526
- C17-C1: 1.527
- C15-C4: 1.550
- C15-C10: 1.559

angle: value (degrees)
- C2-C1-C17: 113.5
- C1-C2-C3: 116.7
- C2-C3-C4: 119.6
- C3-C4-O5: 104.5
- C3-C4-C15: 117.5
- O5-C4-C15: 110.6
- C4-O5-C6: 115.0
- O5-C6-C7: 114.7
- C6-C7-C8: 115.2
- C7-C8-C9: 114.8
- C8-C9-C10: 120.3
- C9-C10-C11: 106.7
- C9-C10-C15: 117.0
- C11-C10-C15: 112.1

C1CC[C@@H]2OCCCC[C@H]3CCCC[C@]32CC1:

bond: length (Å)
- C1-C2: 1.530
- C2-C3: 1.530
- C3-C4: 1.534
- C4-O5: 1.423
- O5-C6: 1.415
- C6-C7: 1.518
- C7-C8: 1.526
- C8-C9: 1.536
- C9-C10: 1.544
- C10-C11: 1.530
- C11-C12: 1.536
- C12-C13: 1.533
- C13-C14: 1.523
- C14-C15: 1.552
- C15-C16: 1.538
- C16-C17: 1.529
- C17-C1: 1.527
- C15-C4: 1.540
- C15-C10: 1.567

angle: value (degrees)
- C2-C1-C17: 114.8
- C1-C2-C3: 116.0
- C2-C3-C4: 115.9
- C3-C4-O5: 108.9
- C3-C4-C15: 115.6
- O5-C4-C15: 110.5
- C4-O5-C6: 114.7
- O5-C6-C7: 113.3
- C6-C7-C8: 114.5
- C7-C8-C9: 118.7
- C8-C9-C10: 119.6
- C9-C10-C11: 113.2
- C9-C10-C15: 118.1
- C11-C10-C15: 111.3

C1CC[C@@H]2OCCCC[C@@H]3CNCC[C@@]32NC1:

bond: length (Å)
- C1-C2: 1.529
- C2-C3: 1.528
- C3-C4: 1.530
- C4-O5: 1.423
- O5-C6: 1.417
- C6-C7: 1.517
- C7-C8: 1.528
- C8-C9: 1.544
- C9-C10: 1.539
- C10-C11: 1.532
- C11-N12: 1.460
- N12-C13: 1.460
- C13-C14: 1.520
- C14-C15: 1.534
- C15-N16: 1.469
- N16-C17: 1.454
- C17-C1: 1.529
- C15-C4: 1.543
- C15-C10: 1.555

angle: value (degrees)
- C2-C1-C17: 113.5
- C1-C2-C3: 114.7
- C2-C3-C4: 114.2
- C3-C4-O5: 108.1
- C3-C4-C15: 116.9
- O5-C4-C15: 109.2
- C4-O5-C6: 114.7
- O5-C6-C7: 111.0
- C6-C7-C8: 113.8
- C7-C8-C9: 114.8
- C8-C9-C10: 117.0
- C9-C10-C11: 109.7
- C9-C10-C15: 116.9
- C11-C10-C15: 109.0

C1CC[C@@H]2OCCCC[C@@H]3CNCC[C@]32NC1:

bond: length (Å)
- C1-C2: 1.523
- C2-C3: 1.523
- C3-C4: 1.533
- C4-O5: 1.420
- O5-C6: 1.416
- C6-C7: 1.514
- C7-C8: 1.526
- C8-C9: 1.542
- C9-C10: 1.532
- C10-C11: 1.538
- C11-N12: 1.465
- N12-C13: 1.456
- C13-C14: 1.531
- C14-C15: 1.559
- C15-N16: 1.463
- N16-C17: 1.455
- C17-C1: 1.532
- C15-C4: 1.537
- C15-C10: 1.550

angle: value (degrees)
- C2-C1-C17: 112.9
- C1-C2-C3: 115.1
- C2-C3-C4: 115.6
- C3-C4-O5: 108.8
- C3-C4-C15: 116.9
- O5-C4-C15: 110.3
- C4-O5-C6: 115.7
- O5-C6-C7: 110.6
- C6-C7-C8: 113.4
- C7-C8-C9: 115.5
- C8-C9-C10: 117.1
- C9-C10-C11: 107.5
- C9-C10-C15: 117.9
- C11-C10-C15: 108.8

C1CC[C@@H]2OCCCC[C@H]3CNCC[C@@]32NC1:

bond: length (Å)
- C1-C2: 1.525
- C2-C3: 1.537
- C3-C4: 1.529
- C4-O5: 1.425
- O5-C6: 1.413
- C6-C7: 1.523
- C7-C8: 1.529
- C8-C9: 1.536
- C9-C10: 1.539
- C10-C11: 1.526
- C11-N12: 1.459
- N12-C13: 1.458
- C13-C14: 1.519
- C14-C15: 1.532
- C15-N16: 1.465
- N16-C17: 1.454
- C17-C1: 1.531
- C15-C4: 1.548
- C15-C10: 1.552

angle: value (degrees)
- C2-C1-C17: 113.6
- C1-C2-C3: 116.4
- C2-C3-C4: 118.6
- C3-C4-O5: 106.4
- C3-C4-C15: 117.3
- O5-C4-C15: 109.0
- C4-O5-C6: 114.6
- O5-C6-C7: 114.2
- C6-C7-C8: 114.6
- C7-C8-C9: 116.1
- C8-C9-C10: 116.7
- C9-C10-C11: 110.3
- C9-C10-C15: 115.7
- C11-C10-C15: 110.0

C1CC[C@@H]2OCN[C@@H]2SC1:

bond: length (Å)
- C1-C2: 1.523
- C2-C3: 1.531
- C3-C4: 1.518
- C4-O5: 1.430
- O5-C6: 1.420
- C6-N7: 1.443
- N7-C8: 1.461
- C8-S9: 1.814
- S9-C10: 1.809
- C10-C1: 1.520
- C8-C4: 1.565

angle: value (degrees)
- C2-C1-C10: 115.0
- C1-C2-C3: 115.1
- C2-C3-C4: 114.7
- C3-C4-O5: 109.8
- C3-C4-C8: 118.3
- O5-C4-C8: 104.5
- C4-O5-C6: 106.3
- O5-C6-N7: 106.7
- C6-N7-C8: 103.1
- N7-C8-S9: 106.5
- N7-C8-C4: 104.7
- S9-C8-C4: 117.3
- C8-S9-C10: 100.4
- S9-C10-C1: 115.8